Enthalpies of isomers (calculated, gas phase, 298.15 K)

C11H9NOS (±0.6 kcal/mol):

isomer: ΔH relative to the lowest isomer listed (kcal/mol)
- O=Cc1csc(Cc2ccccc2)n1: 18.5
- NC(=O)c1ccc(-c2cccs2)cc1: 0.0
- C=C/C=C(\CC#N)C(=O)c1cccs1: 47.4

C7H7NO2 (±0.2 kcal/mol):

- C=C(C#N)/C=C/CC(=O)O: 0.0
- C=C(C#N)/C=C\CC(=O)O: 2.1

C8H6N6O (±0.7 kcal/mol):

- O=C(Nc1cnncn1)c1cnccn1: 24.3
- O=C(Nc1cncnn1)c1ccnnc1: 50.0
- O=C(Nc1ncncn1)c1cnccn1: 0.0
- N#CNCc1ncc(C=O)c2[nH]nnc12: 38.8

C11H11NO3 (±0.2 kcal/mol):

- Cc1ccc(CC(=O)/N=C/C(=O)O)cc1: 0.0
- Cc1ccc(CC(=O)/N=C\C(=O)O)cc1: 1.6